Enthalpies of homolysis (calculated, gas phase, 298.15 K, some bonds left out, ±0.5 kcal/mol)

CC(=O)NCNCN(C)C

| bond | radicals formed | enthalpy of homolysis (kcal/mol) |
| --- | --- | --- |
| C-N | CC(=O)NC[NH] + [CH2]N(C)C | 80.3 |
| C-N | C[N]CNCNC(C)=O + [CH3] (methyl radical) | 80.8 |
| C-N | [CH2]NC(C)=O + CN(C)C[NH] | 81.7 |
| C-C | [CH3] (methyl radical) + CN(C)CNCN[C]=O | 88.0 |
| C-H | [CH2]N(C)CNCNC(C)=O + [H] (hydrogen atom) | 92.9 |
| C-H | CC(=O)NCN[CH]N(C)C + [H] (hydrogen atom) | 93.2 |
| C-N | CC([NH])=O + [CH2]NCN(C)C | 93.2 |
| C-H | CC(=O)N[CH]NCN(C)C + [H] (hydrogen atom) | 95.7 |
| C-H | [CH2]C(=O)NCNCN(C)C + [H] (hydrogen atom) | 98.2 |
| C-N | C[C]=O (acetyl radical) + CN(C)CNC[NH] | 99.2 |
| N-H | CC(=O)NC[N]CN(C)C + [H] (hydrogen atom) | 99.3 |
| N-H | CC(=O)[N]CNCN(C)C + [H] (hydrogen atom) | 107.7 |

CCC1CCN(C)CC1

| bond | radicals formed | enthalpy of homolysis (kcal/mol) |
| --- | --- | --- |
| C-N | CCC1CC[N]CC1 + [CH3] (methyl radical) | 80.7 |
| C-C | [CH2]C (ethyl radical) + CN1CC[CH]CC1 | 88.1 |
| C-C | [CH3] (methyl radical) + [CH2]C1CCN(C)CC1 | 89.5 |
| C-H | CCC1C[CH]N(C)CC1 + [H] (hydrogen atom) | 92.0 |
| C-H | [CH2]N1CCC(CC)CC1 + [H] (hydrogen atom) | 93.8 |
| C-H | CC[C]1CCN(C)CC1 + [H] (hydrogen atom) | 97.6 |
| C-H | C[CH]C1CCN(C)CC1 + [H] (hydrogen atom) | 98.8 |
| C-H | CCC1[CH]CN(C)CC1 + [H] (hydrogen atom) | 100.4 |
| C-H | [CH2]CC1CCN(C)CC1 + [H] (hydrogen atom) | 101.4 |